Enthalpies of isomers of C3H4ClN, calculated (isolated molecules, 298.15 K, ±0.6 kJ/mol)

isomer,ΔH relative to the lowest isomer listed (kJ/mol)
N=C/C=C\Cl,1
N=C/C=C/Cl,0